Computed heats of reaction (isolated molecules, 298.15 K, from a machine-learned potential, ±0.6 kcal/mol)

reaction,type,ΔH (kcal/mol)
CS(=O)(=O)CC1CCC1 + C ⇌ CC1CCC1 + CS(C)(=O)=O,exchange of groups with methane,3.5
CS(=O)(=O)CC1CCC1 + [H][H] ⇌ CCCCCS(C)(=O)=O,opening of the four-membered ring with hydrogen,-33.9
C=CCCOC(=O)COC + O ⇌ C=CCCO + COCC(=O)O,hydrolysis of the C(=O)-O bond,3.6
C=CCCOC(=O)COC + Br ⇌ COCC(=O)OCCC(C)Br,addition of hydrogen bromide to the C=C bond,-19.9
Cc1ccc(CC(O)C(O)CN)cc1 ⇌ Cc1ccc(CC(=O)C(O)CN)cc1 + [H][H],loss of hydrogen from the alcohol,15.0
Cc1ccc(CC(O)C(O)CN)cc1 ⇌ Cc1ccc(CC(O)C(=O)CN)cc1 + [H][H],loss of hydrogen from the alcohol,16.6
NCC(=O)C=CC(=O)O + C ⇌ C=CC(=O)O + CC(=O)CN,exchange of groups with methane,3.5
NCC(=O)C=CC(=O)O + O ⇌ NCC(=O)C(O)CC(=O)O,addition of water to the C=C bond,-12.2